# Acidities, computed (gas phase, 298.15 K, from a machine-learned potential, ±0.6 kcal/mol)

## COCCC(O)c1ccncc1

ion formed	atom	deprotonation enthalpy (kcal/mol)
COCCC([O-])c1ccncc1	O	361.2

## CC(C)C1([Si](C)(C)C)CCNC(CO)(C(=O)OCCN)C1

ion formed	atom	deprotonation enthalpy (kcal/mol)
CC(C)C1([Si](C)(C)C)CCNC(C[O-])(C(=O)OCCN)C1	O	359.3
CC(C)C1([Si](C)(C)C)CC[N-]C(CO)(C(=O)OCCN)C1	N	373.0

## COC(=O)C1CC(CN)CCC1=O

ion formed	atom	deprotonation enthalpy (kcal/mol)
COC(=O)[C-]1CC(CN)CCC1=O	C	346.1
COC(=O)C1CC(CN)C[CH-]C1=O	C	361.8
COC(=O)C1CC(C[NH-])CCC1=O	N	381.0

## COC(=O)CCC(=O)NCCl

ion formed	atom	deprotonation enthalpy (kcal/mol)
COC(=O)CCC(=O)[N-]CCl	N	346.6
COC(=O)[CH-]CC(=O)NCCl	C	352.3
COC(=O)C[CH-]C(=O)NCCl	C	362.0

## O=C(O)c1cnc(Cc2ccccc2)cn1

ion formed	atom	deprotonation enthalpy (kcal/mol)
O=C([O-])c1cnc(Cc2ccccc2)cn1	O	338.7